A distorted molecule: computed forces (kcal/mol/Å, ±0.2) and positions (Å); atoms in the order of the SMILES, hydrogens last

C=C/C=C\[C@@H]1C[C@@H]1c1ccncc1

Energy above the relaxed shape: 33.8 kcal/mol

atom Fx Fy Fz x y z
C1 -0.6 -0.4 0.0 4.519 0.774 -0.519
C2 0.4 0.1 -0.3 3.332 0.562 0.064
C3 -0.2 0.0 0.3 2.333 -0.342 -0.479
C4 0.3 0.1 -0.5 1.126 -0.602 0.051
C5 0.1 -0.1 -0.1 0.574 -0.027 1.287
C6 0.3 0.4 1.0 -0.386 -0.854 2.111
C7 -1.3 -3.3 1.6 -0.906 0.323 1.351
C8 12.8 0.1 20.1 -1.769 0.156 0.151
C9 -1.4 -2.3 0.6 -2.672 -0.892 0.017
C10 -19.9 -32.0 8.2 -3.454 -0.974 -1.131
N11 -46.7 -80.3 25.9 -3.396 -0.099 -2.136
C12 5.3 180.9 -218.8 -2.534 0.767 -1.836
C13 54.6 -15.9 108.2 -1.704 1.077 -0.896
H14 -0.1 0.0 0.1 4.787 0.268 -1.438
H15 0.2 0.2 0.2 5.242 1.453 -0.095
H16 0.1 0.0 0.0 3.102 1.087 0.982
H17 0.1 -0.1 0.0 2.601 -0.845 -1.401
H18 0.0 -0.1 0.0 0.479 -1.295 -0.475
H19 0.0 0.0 0.0 1.220 0.637 1.842
H20 -0.1 0.0 0.0 -0.617 -1.837 1.726
H21 0.2 -0.1 -0.2 -0.322 -0.787 3.186
H22 -0.2 0.5 0.0 -1.127 1.208 1.932
H23 -0.1 0.2 -0.6 -2.776 -1.634 0.796
H24 0.3 -1.6 2.4 -4.163 -1.784 -1.248
H25 1.8 -45.9 60.8 -2.484 1.611 -2.823
H26 -5.8 -0.7 -8.6 -1.011 1.906 -0.854